Interaction energies of C[C@@H]1COCO1 and benzene (c1ccccc1), O···C, computed (gas phase, molecules kept rigid in the shapes that they have in contact, zero with the same shapes far apart, machine-learned potential, ±0.1 kcal/mol)

distance (Å): energy (kcal/mol)
2.98: -1.4
3.18: -3.4
3.38: -3.8
3.58: -3.6
3.78: -3.1
4.08: -2.4
4.38: -1.7
4.88: -1.0
5.38: -0.6
6.38: -0.3
7.38: -0.1
9.38: 0.0